# Bonds broken and formed, calculated (gas phase, 298.15 K, bond dissociation enthalpies in kcal/mol, from a machine-learned potential, ±0.5 kcal/mol)

CC(C)(C)c1ccc(Br)s1 + CCl -> C + CC(C)(C)c1cc(Cl)c(Br)s1
Broken: H-C in CC(C)(C)c1ccc(Br)s1 116.5, C-Cl in CCl 83.6
Formed: H-C in C 104.7, C-Cl in CC(C)(C)c1cc(Cl)c(Br)s1 98.8
ΔH = 200.1 - 203.5 = -3.4 kcal/mol

CC(=O)OC(N)C(=O)OCCN + [H][H] -> CCOC(=O)C(N)OC(C)=O + N
Broken: C-N in CC(=O)OC(N)C(=O)OCCN 87.7, H-H in [H][H] 104.1
Formed: C-H in CCOC(=O)C(N)OC(C)=O 102.2, N-H in N 107.2
ΔH = 191.8 - 209.4 = -17.6 kcal/mol

COC(=O)NCC(N)=O + OO -> COC(=O)NO + NC(=O)CO
Broken: N-C in COC(=O)NCC(N)=O 93.9, O-O in OO 50.1
Formed: N-O in COC(=O)NO 67.8, C-O in NC(=O)CO 92.2
ΔH = 144.0 - 160.0 = -16.0 kcal/mol

CC=CC=CO + OO -> CO + OC=CC=CO
Broken: C-C in CC=CC=CO 102.1, O-O in OO 50.1
Formed: C-O in CO 91.8, C-O in OC=CC=CO 111.4
ΔH = 152.2 - 203.2 = -51.0 kcal/mol